Reaction enthalpies from bond strengths, calculated (gas phase, 298.15 K, bond dissociation enthalpies in kcal/mol, ±0.5 kcal/mol):

COc1ccc(CN)o1 + CCl → CN + COc1ccc(CCl)o1; broken N-C in COc1ccc(CN)o1 69.2, C-Cl in CCl 83.6; formed N-C in CN 84.2, C-Cl in COc1ccc(CCl)o1 66.7; ΔH 152.8 - 150.9 = 1.9 kcal/mol

COc1ccc(SC)o1 + CCl → COC + CSc1ccc(Cl)o1; broken O-C in COc1ccc(SC)o1 108.7, C-Cl in CCl 83.6; formed O-C in COC 83.5, C-Cl in CSc1ccc(Cl)o1 100.5; ΔH 192.3 - 184.0 = 8.3 kcal/mol